## Computed proton affinities (isolated molecules, 298.15 K, machine-learned potential, ±0.02 eV)

### NCOC(=O)C(N)S

ion formed: atom, proton affinity (eV)
- NCOC(=O)C([NH3+])S: N, 9.326
- NC(S)C(=O)OC[NH3+]: N, 9.141

### N#Cc1ccc2ccc(C(F)(F)F)cc2n1

- N#Cc1ccc2ccc(C(F)(F)F)cc2[nH+]1: N, 9.036
- [NH+]#Cc1ccc2ccc(C(F)(F)F)cc2n1: N, 8.246

### C#Cn1ncnc1C

- C#Cn1nc[nH+]c1C: N, 9.307
- C#Cn1[nH+]cnc1C: N, 8.904

### CS(=O)CS(N)(=O)=O

- CS(=[OH+])CS(N)(=O)=O: O, 9.065

### CSCC(C)(C)Cc1ccccc1

- C[SH+]CC(C)(C)Cc1ccccc1: S, 9.179